Bond lengths and angles of BrCOc1cccc(C2CC2)c1, calculated (isolated molecules, atoms numbered as in the SMILES, hydrogens last):

{"bond": "Br1-C2", "length_angstrom": 1.970}
{"bond": "C2-O3", "length_angstrom": 1.373}
{"bond": "O3-C4", "length_angstrom": 1.378}
{"bond": "C4:C5", "length_angstrom": 1.389}
{"bond": "C5:C6", "length_angstrom": 1.393}
{"bond": "C6:C7", "length_angstrom": 1.386}
{"bond": "C7:C8", "length_angstrom": 1.398}
{"bond": "C8-C9", "length_angstrom": 1.482}
{"bond": "C9-C10", "length_angstrom": 1.509}
{"bond": "C10-C11", "length_angstrom": 1.496}
{"bond": "C8:C12", "length_angstrom": 1.392}
{"bond": "C12:C4", "length_angstrom": 1.389}
{"bond": "C11-C9", "length_angstrom": 1.509}
{"bond": "C2-H13", "length_angstrom": 1.086}
{"bond": "C2-H14", "length_angstrom": 1.081}
{"bond": "C5-H15", "length_angstrom": 1.079}
{"bond": "C6-H16", "length_angstrom": 1.081}
{"bond": "C7-H17", "length_angstrom": 1.082}
{"bond": "C9-H18", "length_angstrom": 1.081}
{"bond": "C10-H19", "length_angstrom": 1.079}
{"bond": "C10-H20", "length_angstrom": 1.080}
{"bond": "C11-H21", "length_angstrom": 1.080}
{"bond": "C11-H22", "length_angstrom": 1.079}
{"bond": "C12-H23", "length_angstrom": 1.082}

{"angle": "Br1-C2-O3", "value_degrees": 113.2}
{"angle": "C2-O3-C4", "value_degrees": 118.5}
{"angle": "O3-C4-C5", "value_degrees": 124.2}
{"angle": "O3-C4-C12", "value_degrees": 114.7}
{"angle": "C5-C4-C12", "value_degrees": 121.2}
{"angle": "C4-C5-C6", "value_degrees": 118.2}
{"angle": "C5-C6-C7", "value_degrees": 121.1}
{"angle": "C6-C7-C8", "value_degrees": 120.5}
{"angle": "C7-C8-C9", "value_degrees": 119.7}
{"angle": "C7-C8-C12", "value_degrees": 118.6}
{"angle": "C9-C8-C12", "value_degrees": 121.7}
{"angle": "C8-C9-C10", "value_degrees": 120.7}
{"angle": "C8-C9-C11", "value_degrees": 120.5}
{"angle": "C10-C9-C11", "value_degrees": 59.5}